# Computed vibrations of N#CC/C=C/C=C/C=C\C(=O)O, C9H9NO2 (gas phase, harmonic)

Harmonic vibrations (cm^-1): 26, 44, 60, 77, 102, 154, 195, 231, 281, 296, 305, 360, 416, 446, 486, 570, 584, 611, 720, 746, 808, 840, 895, 901, 930, 942, 969, 1002, 1038, 1083, 1122, 1160, 1182, 1213, 1245, 1276, 1312, 1325, 1331, 1337, 1366, 1467, 1470, 1630, 1673, 1699, 1787, 2298, 3052, 3108, 3142, 3151, 3153, 3165, 3211, 3213, 3775
Zero-point energy: 424.5 kJ/mol
Entropy at 298.15 K (vibrations below 60 cm^-1 counted as 60): 468.4 J/(mol K)
Rotational constants (GHz): 3.533, 0.233, 0.227